**Enthalpies of homolysis, calculated (gas phase, 298.15 K, from a machine-learned potential, ±0.5 kcal/mol)**

CN1CCC(C#N)CC1:

bond  radicals formed                           enthalpy of homolysis (kcal/mol)
C-N   [CH3] (methyl radical) + N#CC1CC[N]CC1    81.2
C-C   CN1CC[CH]CC1 + [C]#N                      120.4
C-H   [CH2]N1CCC(C#N)CC1 + [H] (hydrogen atom)  93.2
C-H   CN1[CH]CC(C#N)CC1 + [H] (hydrogen atom)   92.0
C-H   CN1C[CH]C(C#N)CC1 + [H] (hydrogen atom)   101.8
C-H   CN1CC[C](C#N)CC1 + [H] (hydrogen atom)    90.7

CN1CCC(CN)CC1:

bond  radicals formed                           enthalpy of homolysis (kcal/mol)
C-N   [CH3] (methyl radical) + NCC1CC[N]CC1     80.6
C-C   CN1CC[CH]CC1 + [CH2]N                     81.7
C-N   [CH2]C1CCN(C)CC1 + [NH2] (amino radical)  85.7
C-H   [CH2]N1CCC(CN)CC1 + [H] (hydrogen atom)   92.7
C-H   CN1[CH]CC(CN)CC1 + [H] (hydrogen atom)    92.1
C-H   CN1C[CH]C(CN)CC1 + [H] (hydrogen atom)    100.4
C-H   CN1CC[C](CN)CC1 + [H] (hydrogen atom)     97.8
C-H   CN1CCC([CH]N)CC1 + [H] (hydrogen atom)    92.3
N-H   CN1CCC(C[NH])CC1 + [H] (hydrogen atom)    100.2

CN1CCC(CO)CC1:

bond  radicals formed                             enthalpy of homolysis (kcal/mol)
C-N   [CH3] (methyl radical) + OCC1CC[N]CC1       80.8
C-C   CN1CC[CH]CC1 + [CH2]O                       86.2
C-O   [CH2]C1CCN(C)CC1 + [OH] (hydroxyl radical)  94.5
C-H   [CH2]N1CCC(CO)CC1 + [H] (hydrogen atom)     92.6
C-H   CN1[CH]CC(CO)CC1 + [H] (hydrogen atom)      92.1
C-H   CN1C[CH]C(CO)CC1 + [H] (hydrogen atom)      100.6
C-H   CN1CC[C](CO)CC1 + [H] (hydrogen atom)       97.8
C-H   CN1CCC([CH]O)CC1 + [H] (hydrogen atom)      95.3
O-H   CN1CCC(C[O])CC1 + [H] (hydrogen atom)       104.6